Conformers (calculated, isolated molecules, atoms numbered as in the SMILES, hydrogens last, from a machine-learned potential, ±0.004 eV)

CC(=O)[C@H]1CNCC[C@@H]1C(F)(F)F

conformer	shape	energy above the lowest (eV)
1	C1-C2-C4-C5 112°; C8-C9-C10-F11 60°; C2 on C4 equatorial; C10 on C9 equatorial	0.000
2	C1-C2-C4-C5 109°; C8-C9-C10-F11 -179°; C2 on C4 equatorial; C10 on C9 equatorial	0.017
3	C1-C2-C4-C5 81°; C8-C9-C10-F11 175°; C2 on C4 axial; C10 on C9 axial	0.094
4	C1-C2-C4-C5 -73°; C8-C9-C10-F11 -62°; C2 on C4 equatorial; C10 on C9 equatorial	0.104
5	C1-C2-C4-C5 98°; C8-C9-C10-F11 64°	0.229

CC(=O)CC(=O)/C=C/[C@H](O)S(C)(=O)=O

conformer	shape	energy above the lowest (eV)
1	C1-C2-C4-C5 -90°; C2-C4-C5-O6 93°; C4-C5-C7-C8 -6°; C7-C8-C9-O10 -6°; C8-C9-O10-H23 -171°	0.000
2	C1-C2-C4-C5 172°; C2-C4-C5-O6 -113°; C4-C5-C7-C8 -165°; C7-C8-C9-O10 11°; C8-C9-O10-H23 -170°; hydrogen bond O10-H···O13 2.29 Å	0.070
3	C1-C2-C4-C5 -84°; C2-C4-C5-O6 103°; C4-C5-C7-C8 179°; C7-C8-C9-O10 -2°; C8-C9-O10-H23 -174°	0.101
4	C1-C2-C4-C5 -76°; C2-C4-C5-O6 5°; C4-C5-C7-C8 2°; C7-C8-C9-O10 3°; C8-C9-O10-H23 -176°	0.119

CC(=O)CC(=O)/C=C\[C@H](O)S(C)(=O)=O

conformer	shape	energy above the lowest (eV)
1	C1-C2-C4-C5 119°; C2-C4-C5-O6 -125°; C4-C5-C7-C8 -136°; C7-C8-C9-O10 -167°; C8-C9-O10-H23 -172°	0.000
2	C1-C2-C4-C5 -88°; C2-C4-C5-O6 101°; C4-C5-C7-C8 -166°; C7-C8-C9-O10 -158°; C8-C9-O10-H23 -73°; hydrogen bond O10-H···O13 2.23 Å	0.076
3	C1-C2-C4-C5 -73°; C2-C4-C5-O6 0°; C4-C5-C7-C8 -136°; C7-C8-C9-O10 -164°; C8-C9-O10-H23 -179°	0.079
4	C1-C2-C4-C5 88°; C2-C4-C5-O6 -96°; C4-C5-C7-C8 161°; C7-C8-C9-O10 -141°; C8-C9-O10-H23 -165°; hydrogen bond O10-H···O13 2.24 Å	0.081
5	C1-C2-C4-C5 174°; C2-C4-C5-O6 -105°; C4-C5-C7-C8 164°; C7-C8-C9-O10 -143°; C8-C9-O10-H23 -166°; hydrogen bond O10-H···O14 2.26 Å	0.081